Bonds broken and formed (calculated, gas phase, 298.15 K, bond dissociation enthalpies in kcal/mol, machine-learned potential, ±0.5 kcal/mol)

NC1CCCC([N+](=O)[O-])N1 + water (O) → NC1CCCC(O)N1 + O=[NH+][O-]: ΔH 14.4 kcal/mol
  broken: C-N in NC1CCCC([N+](=O)[O-])N1 59.4, O-H in water (O) 118.6
  formed: C-O in NC1CCCC(O)N1 93.2, N-H in O=[NH+][O-] 70.4

NC1CCCCN1 + chlorine (ClCl) → NCl + ClC1CCCCN1: ΔH -4.1 kcal/mol
  broken: N-C in NC1CCCCN1 83.1, Cl-Cl in chlorine (ClCl) 57.8
  formed: N-Cl in NCl 61.3, C-Cl in ClC1CCCCN1 83.7

NCC1CCCC(C(F)(F)F)N1 + ammonia (N) → NC(F)(F)F + NCC1CCCCN1: ΔH 5.6 kcal/mol
  broken: C-C in NCC1CCCC(C(F)(F)F)N1 93.2, N-H in ammonia (N) 107.2
  formed: C-N in NC(F)(F)F 104.3, C-H in NCC1CCCCN1 90.5

NCC1CCCC(N)N1 + ammonia (N) → NCN + NC1CCCCN1: ΔH 10.9 kcal/mol
  broken: C-C in NCC1CCCC(N)N1 77.4, N-H in ammonia (N) 107.2
  formed: C-N in NCN 81.9, C-H in NC1CCCCN1 91.8

NCC1CCCC(c2ccccc2)N1 + ammonia (N) → NCN + c1ccc(C2CCCCN2)cc1: ΔH 10.8 kcal/mol
  broken: C-C in NCC1CCCC(c2ccccc2)N1 77.6, N-H in ammonia (N) 107.2
  formed: C-N in NCN 81.9, C-H in c1ccc(C2CCCCN2)cc1 92.1